# Enthalpies of isomers (computed, gas phase, 298.15 K)

## C6H6F4N2O (±2 kJ/mol)

{"isomer": "FCNc1c[nH]c(OC(F)(F)F)c1", "enthalpy_above_the_lowest_of_these_kj_per_mol": 41}
{"isomer": "N#CCNC(=O)[C@H](CF)C(F)(F)F", "enthalpy_above_the_lowest_of_these_kj_per_mol": 0}

## C3H4FN3O4S (±0.9 kJ/mol)

{"isomer": "O=[N+]([O-])[C@H]1CS[C@](F)([N+](=O)[O-])N1", "enthalpy_above_the_lowest_of_these_kj_per_mol": 10}
{"isomer": "O=[N+]([O-])[C@H]1CS[C@@](F)([N+](=O)[O-])N1", "enthalpy_above_the_lowest_of_these_kj_per_mol": 0}

## C15H15NO2 (±3 kJ/mol)

{"isomer": "COCC(=O)Nc1cccc(-c2ccccc2)c1", "enthalpy_above_the_lowest_of_these_kj_per_mol": 55}
{"isomer": "COc1cccc(NC(=O)Cc2ccccc2)c1", "enthalpy_above_the_lowest_of_these_kj_per_mol": 48}
{"isomer": "O=C(Cc1ccccc1)Nc1cccc(CO)c1", "enthalpy_above_the_lowest_of_these_kj_per_mol": 25}
{"isomer": "O=C(CO)Nc1cccc(Cc2ccccc2)c1", "enthalpy_above_the_lowest_of_these_kj_per_mol": 23}
{"isomer": "O=C(CCO)Nc1cccc(-c2ccccc2)c1", "enthalpy_above_the_lowest_of_these_kj_per_mol": 8}
{"isomer": "CC(=O)OCc1cccc(-c2ccc(N)cc2)c1", "enthalpy_above_the_lowest_of_these_kj_per_mol": 0}

## C11H16O3 (±3 kJ/mol)

{"isomer": "CCCOCOCOc1ccccc1", "enthalpy_above_the_lowest_of_these_kj_per_mol": 16}
{"isomer": "Cc1ccc(COCOCCO)cc1", "enthalpy_above_the_lowest_of_these_kj_per_mol": 0}

## C7H9F3O2S (±1 kJ/mol)

{"isomer": "C=C[C@H](S)OC/C=C\\OC(F)(F)F", "enthalpy_above_the_lowest_of_these_kj_per_mol": 6}
{"isomer": "C=C[C@H](S)OC/C=C/OC(F)(F)F", "enthalpy_above_the_lowest_of_these_kj_per_mol": 0}

## C14H18O2 (±1.1 kJ/mol)

{"isomer": "CC(=O)[C@@H]1CC[C@H](Oc2ccccc2)CC1", "enthalpy_above_the_lowest_of_these_kj_per_mol": 1}
{"isomer": "CC(=O)[C@@H]1CC[C@@H](Oc2ccccc2)CC1", "enthalpy_above_the_lowest_of_these_kj_per_mol": 0}

## C12H23N4O2PS (±1.3 kJ/mol)

{"isomer": "CC(C)[C@H]1N[C@H](SCc2cnon2)N[C@H]1OCP(C)C", "enthalpy_above_the_lowest_of_these_kj_per_mol": 8}
{"isomer": "CC(C)[C@H]1N[C@@H](SCc2cnon2)N[C@H]1OCP(C)C", "enthalpy_above_the_lowest_of_these_kj_per_mol": 3}
{"isomer": "CC(C)[C@H]1N[C@@H](SCc2cnon2)N[C@@H]1OCP(C)C", "enthalpy_above_the_lowest_of_these_kj_per_mol": 1}
{"isomer": "CC(C)[C@H]1N[C@H](SCc2cnon2)N[C@@H]1OCP(C)C", "enthalpy_above_the_lowest_of_these_kj_per_mol": 0}

## C13H13NO (±1 kJ/mol)

{"isomer": "NC(=O)/C=C/C=C\\C=C/c1ccccc1", "enthalpy_above_the_lowest_of_these_kj_per_mol": 17}
{"isomer": "NC(=O)/C=C/C=C/C=C\\c1ccccc1", "enthalpy_above_the_lowest_of_these_kj_per_mol": 10}
{"isomer": "NC(=O)/C=C/C=C\\C=C\\c1ccccc1", "enthalpy_above_the_lowest_of_these_kj_per_mol": 6}
{"isomer": "NC(=O)/C=C/C=C/C=C/c1ccccc1", "enthalpy_above_the_lowest_of_these_kj_per_mol": 0}